## Calculated geometry (isolated molecules, Å, at the energy minimum)

41
C14H20F2N2O2S
S -2.5034 -3.7140 0.1523
F 0.8193 -4.1596 3.2341
N 0.2250 -1.9348 0.1723
C -0.5226 -2.3666 2.5470
H -2.0130 -0.8479 2.4254
H 1.5873 4.3372 0.3222
C -2.2234 -1.9767 0.6419
H 2.4693 2.0220 0.0429
N 1.3923 0.5068 -1.0305
O -2.4239 -1.4267 -2.0841
C 0.5412 -1.8050 1.5967
C -1.0698 -1.3296 -0.1219
C 1.7294 1.8043 -0.7041
C 0.1744 1.8047 -2.3550
H 1.5035 -2.2781 1.7873
C 1.8640 4.6181 -0.6992
F -1.3383 -4.3433 3.5322
C 0.9896 2.6230 -1.5293
H -0.5580 -0.6457 -3.5038
C -1.9277 -1.9000 2.1425
H 2.3931 6.6351 -0.2126
H -0.5098 2.1418 -3.1139
H 0.7166 6.4296 -0.7360
H -3.1459 -1.4395 0.4324
H -2.6836 -2.4435 2.7074
H 1.6312 -0.3264 -0.5188
H 2.0245 6.3735 -1.9220
C -1.3228 -1.2202 -1.6241
C 0.4464 0.4998 -2.0113
H -1.0016 -0.2848 0.2160
H 0.1841 -2.9166 -0.0854
H -0.4721 -4.4294 1.7494
H 0.5844 -1.5657 -2.5141
H 0.6551 -0.7371 1.8006
C -0.1660 -0.7729 -2.4978
H -2.9599 -3.4338 -1.0727
C -0.3928 -3.8687 2.6791
C 1.7412 6.1063 -0.9064
H -0.3169 -1.9898 3.5523
H 2.8889 4.2778 -0.8780
O 0.9905 3.9764 -1.6133

Structure: CCOc1c[nH]c(CC(=O)[C@@H]2NC[C@H](C(F)F)C[C@@H]2S)c1